Calculated conformers (isolated molecules, atoms numbered as in the SMILES, hydrogens last, ±0.4 kJ/mol):

CP(C)Cc1csnc1SCCl

conformer	shape	relative energy (kJ/mol)
1	C1-P2-C4-C5 68°; P2-C4-C5-C6 67°; N8-C9-S10-C11 -21°; C9-S10-C11-Cl12 -77°	0.00
2	C1-P2-C4-C5 -168°; P2-C4-C5-C6 -66°; N8-C9-S10-C11 15°; C9-S10-C11-Cl12 78°	0.07
3	C1-P2-C4-C5 55°; P2-C4-C5-C6 -84°; N8-C9-S10-C11 -15°; C9-S10-C11-Cl12 -77°	0.38
4	C1-P2-C4-C5 170°; P2-C4-C5-C6 69°; N8-C9-S10-C11 14°; C9-S10-C11-Cl12 78°	1.20
5	C1-P2-C4-C5 -174°; P2-C4-C5-C6 103°; N8-C9-S10-C11 21°; C9-S10-C11-Cl12 76°	1.31

CP(C)[C@H]1CC[C@H](C(F)(F)F)CS1

conformer	shape	relative energy (kJ/mol)
1	C1-P2-C4-C5 -179°; C6-C7-C8-F9 178°; P2 on C4 equatorial; C8 on C7 equatorial	0.00
2	C1-P2-C4-C5 169°; C6-C7-C8-F9 -62°; P2 on C4 equatorial; C8 on C7 equatorial	1.87
3	C1-P2-C4-C5 -41°; C6-C7-C8-F9 -61°; P2 on C4 equatorial; C8 on C7 equatorial	6.18
4	C1-P2-C4-C5 169°; C6-C7-C8-F9 175°	16.07
5	C1-P2-C4-C5 65°; C6-C7-C8-F9 55°	18.23